Computed geometry (gas phase, Å, at the energy minimum)

37
C13H15F3N2O4
H -2.204 -1.551 -0.072
C -1.414 1.138 0.098
F 2.497 -2.107 -2.631
H -1.724 -0.151 1.627
C 0.031 1.318 0.491
H -3.987 1.797 -2.525
C 2.150 0.483 1.345
H -1.670 -1.839 -1.711
O -3.168 1.759 -2.015
H -0.131 -2.769 -0.122
H 2.252 3.855 0.925
F 0.906 -3.506 -2.233
C 0.840 0.249 0.895
C -1.591 0.214 -1.126
H 2.602 -1.148 2.691
C 1.616 -2.489 -1.726
H -1.802 2.116 -0.176
O 0.856 -1.449 -1.391
C -2.901 0.445 -1.849
H -4.025 0.923 1.372
H 3.172 -1.396 1.039
C 1.857 2.849 0.921
H -0.072 3.427 0.184
O -3.464 0.317 0.884
N 0.339 -1.084 0.915
C -0.101 -1.696 -0.305
C 2.637 1.786 1.354
H 1.002 -1.691 1.371
C 3.024 -0.646 1.817
F 2.291 -2.998 -0.676
H 3.648 1.962 1.696
O -3.609 -0.413 -2.305
H -0.820 0.507 -1.846
C -1.457 -1.265 -0.812
H 4.002 -0.266 2.104
C 0.559 2.607 0.499
N -2.142 0.713 1.296
SMILES: Cc1cccc2c1N[C@H](OC(F)(F)F)C[C@@H](C(=O)O)[C@H]2NO

37
C13H15F3N2O4
H -0.724 -0.940 -1.868
H 0.587 1.779 -1.578
C 1.457 0.227 0.279
H 0.458 1.102 3.987
H -0.388 2.981 1.218
O -1.229 0.388 2.658
H 1.421 4.142 -1.184
C -0.408 1.209 2.339
O 0.676 3.610 -0.899
C -1.558 0.132 -0.385
H -1.496 2.215 -0.761
H -1.691 -0.561 0.447
C 3.030 -1.525 0.831
O 0.573 1.610 3.174
H 0.907 -3.949 -1.502
F -2.973 -2.145 -1.048
N 1.213 2.275 -0.950
C 1.187 -1.998 -0.670
C -0.329 1.912 1.008
H 2.676 -3.421 -0.106
C 1.067 1.682 0.379
C -3.560 -0.937 -0.998
H -2.433 1.745 0.656
C 0.742 -0.675 -0.519
F -4.120 -0.837 0.209
C -1.507 1.561 0.111
H 3.912 -1.857 1.358
O -2.702 0.057 -1.256
F -4.516 -0.906 -1.907
H 3.132 0.484 1.579
H -0.597 -3.071 -1.240
C 2.589 -0.217 0.959
H 1.790 2.174 1.028
H 0.451 -2.649 -2.593
C 2.334 -2.401 0.008
N -0.414 -0.232 -1.218
C 0.444 -2.966 -1.548
SMILES: Cc1cccc2c1N[C@H](OC(F)(F)F)C[C@@H](C(=O)O)[C@@H]2NO

33
C12H17NO2S
S -0.972 3.201 1.122
H -2.408 0.848 1.726
O -0.451 4.171 0.200
H 1.026 1.114 0.206
H 0.621 0.445 -2.275
H 0.732 -4.653 0.323
H 0.497 2.247 -1.047
C 1.440 -3.135 -1.020
H 1.709 -1.080 -3.479
H 3.008 -2.016 -2.755
C -0.647 -1.565 -0.038
C -1.067 1.632 0.266
H -0.743 0.303 1.935
H -2.438 -1.417 1.074
O -2.237 3.427 1.759
H -2.458 -0.521 -0.436
H -0.109 2.229 3.102
C 0.235 2.979 2.396
H 2.249 -3.742 -1.407
C -0.444 -2.860 0.436
C 0.219 1.348 -0.500
H 2.701 -0.371 -2.206
C 0.592 -3.648 -0.048
H 0.310 3.949 2.883
H -1.857 1.842 -0.462
C 1.283 -1.838 -1.499
N 0.044 0.268 -1.470
C -1.839 -0.775 0.429
C -1.518 0.513 1.192
H 1.189 2.708 1.954
H -1.125 -3.259 1.176
C 0.237 -1.049 -0.995
C 2.223 -1.294 -2.540
SMILES: Cc1cccc2c1NC[C@H](S(C)(=O)=O)CC2

44
C18H21ClFNO2
H 0.586 2.694 -0.150
C 4.681 -3.914 -0.673
C -0.185 2.044 -0.566
C 2.446 -3.142 -0.973
C -1.892 3.878 -0.189
H -3.210 4.090 1.491
H -1.126 4.507 0.267
C 3.522 -2.298 2.609
H 5.557 -3.573 1.260
H -2.707 1.643 -1.541
F -1.412 2.237 1.428
C 4.674 -3.444 0.648
H 4.457 -2.508 3.122
N -4.248 3.292 -0.194
C 0.515 -2.184 -0.439
H 1.100 0.313 -0.763
C -3.969 1.902 0.149
C -3.260 4.189 0.398
H -2.244 -0.116 0.911
C 2.480 -2.688 0.347
H -3.052 -0.625 -0.575
H 3.353 -1.221 2.625
H 0.284 0.444 0.797
Cl -1.018 -0.342 -2.539
H 3.590 -4.138 -2.515
C 3.565 -2.813 1.203
C -2.294 0.043 -0.168
C 3.576 -3.773 -1.498
C -0.940 -0.354 -0.721
H 0.712 -2.975 -2.440
H -1.906 4.074 -1.262
H -0.222 2.218 -1.643
C -1.525 2.424 0.031
H -4.761 1.274 -0.259
H 2.708 -2.760 3.168
H -3.930 1.736 1.235
C 1.136 -2.800 -1.468
O 1.292 -2.096 0.683
H 5.571 -4.396 -1.052
H -3.538 5.216 0.166
C -2.634 1.498 -0.461
C 0.164 0.589 -0.278
H -5.172 3.543 0.129
O -0.726 -1.689 -0.300
SMILES: Cc1cccc2cc(O[C@]3(Cl)CC[C@@]4(F)CCNC[C@@H]4C3)oc12